**Conformers of C=C[C@@H]1CC[C@@H](c2ccccc2)C[C@H]1C=C, computed (isolated molecules, atoms numbered as in the SMILES, hydrogens last, ±0.4 kJ/mol)**

conformer  shape                                                                                                                       relative energy (kJ/mol)
1          C1-C2-C3-C4 -113°; C5-C6-C7-C8 62°; C13-C14-C15-C16 -113°; C2 on C3 equatorial; C7 on C6 equatorial; C15 on C14 equatorial  0.00
2          C1-C2-C3-C4 -115°; C5-C6-C7-C8 -119°; C13-C14-C15-C16 2°; C2 on C3 equatorial; C7 on C6 equatorial; C15 on C14 equatorial   1.05
3          C1-C2-C3-C4 3°; C5-C6-C7-C8 -118°; C13-C14-C15-C16 -115°; C2 on C3 equatorial; C7 on C6 equatorial; C15 on C14 equatorial   1.34
4          C1-C2-C3-C4 11°; C5-C6-C7-C8 -118°; C13-C14-C15-C16 11°; C2 on C3 equatorial; C7 on C6 equatorial; C15 on C14 equatorial    5.46